# Computed reaction energies (gas phase, 298.15 K, from a machine-learned potential, ±3 kJ/mol)

reaction: heat of reaction (kJ/mol)
CC(Br)C=C(C=O)CCO -> C=CC=C(C=O)CCO + Br: 55.9
C=CC=C(CO)CCO -> C=CC=C(C=O)CCO + [H][H]: 48.8
ClC1CC2NCSC2N1 + Cl -> C1CC2NCSC2N1 + ClCl: 136.5
O=S1CNC2CCNC21 + O -> C1CC2NCSC2N1 + OO: 207.2
CCOc1nocc1Cl + Cl -> CCOc1ccon1 + ClCl: 99.5
CCOc1cc([N+](=O)[O-])on1 + O -> CCOc1ccon1 + O[N+](=O)[O-]: 89.7
CCCCC(C)C(=O)O + N -> CCCCC(C)C(N)=O + O: -3.6
CCC + CCC(C)C(N)=O -> CCCCC(C)C(N)=O + C: -11.8
CC#CC(=O)CCCO -> CC#CC(=O)C=CCO + [H][H]: 119.6
CC#CC(=O)C(Cl)CCO -> CC#CC(=O)C=CCO + Cl: 49.0
CSCC(O)(C#N)CBr -> CSCC(=O)CBr + C#N: 49.7
CCBr + CSCC=O -> CSCC(=O)CBr + C: -28.3